**Conformers (calculated, gas phase, atoms numbered as in the SMILES, hydrogens last, machine-learned potential, ±0.4 kJ/mol)**

C=CCOC(=O)c1cccc(C)c1

conformer	shape	relative energy (kJ/mol)
1	C1-C2-C3-O4 -124°; C2-C3-O4-C5 -177°; C3-O4-C5-O6 0°; O4-C5-C7-C8 0°	0.00
2	C1-C2-C3-O4 -123°; C2-C3-O4-C5 -178°; C3-O4-C5-O6 0°; O4-C5-C7-C8 0°	0.01
3	C1-C2-C3-O4 124°; C2-C3-O4-C5 178°; C3-O4-C5-O6 0°; O4-C5-C7-C8 179°	0.26
4	C1-C2-C3-O4 -1°; C2-C3-O4-C5 180°; C3-O4-C5-O6 0°; O4-C5-C7-C8 0°	0.30
5	C1-C2-C3-O4 2°; C2-C3-O4-C5 -178°; C3-O4-C5-O6 1°; O4-C5-C7-C8 -177°	0.56

C=CCOC(=O)c1cccc(F)c1

conformer	shape	relative energy (kJ/mol)
1	C1-C2-C3-O4 -117°; C2-C3-O4-C5 -80°; C3-O4-C5-O6 1°; O4-C5-C7-C8 179°	0.00
2	C1-C2-C3-O4 -124°; C2-C3-O4-C5 -177°; C3-O4-C5-O6 -1°; O4-C5-C7-C8 180°	0.39
3	C1-C2-C3-O4 0°; C2-C3-O4-C5 -179°; C3-O4-C5-O6 0°; O4-C5-C7-C8 180°	0.95